Conformers (computed, isolated molecules, atoms numbered as in the SMILES, hydrogens last, from a machine-learned potential, ±0.004 eV):

OCC[C@@]1(Cc2cccc3c2NCNC3)CC[C@H]2CC[C@@H]2O1:

conformer: shape | ΔE (eV)
- 1: H23-O1-C2-C3 -63°; O1-C2-C3-C4 67°; C2-C3-C4-C5 76°; C3-C4-C5-C6 -47°; C4-C5-C6-C7 100°; C3 on C4 axial; C5 on C4 equatorial; C19 on C18 equatorial; C20 on C21 equatorial; hydrogen bond O1-H···O22 2.11 Å; hydrogen bond N12-H···O22 1.96 Å | 0.000
- 2: H23-O1-C2-C3 -177°; O1-C2-C3-C4 -85°; C2-C3-C4-C5 -68°; C3-C4-C5-C6 -51°; C4-C5-C6-C7 96°; C3 on C4 axial; C5 on C4 equatorial; C19 on C18 equatorial; C20 on C21 equatorial; hydrogen bond N12-H···O22 1.97 Å | 0.056
- 3: H23-O1-C2-C3 176°; O1-C2-C3-C4 59°; C2-C3-C4-C5 -82°; C3-C4-C5-C6 -53°; C4-C5-C6-C7 97°; C3 on C4 axial; C5 on C4 equatorial; C19 on C18 equatorial; C20 on C21 equatorial; hydrogen bond N12-H···O22 1.98 Å | 0.074
- 4: H23-O1-C2-C3 -175°; O1-C2-C3-C4 -169°; C2-C3-C4-C5 -50°; C3-C4-C5-C6 -178°; C4-C5-C6-C7 -97°; C3 on C4 axial; C5 on C4 equatorial; C19 on C18 equatorial; C20 on C21 equatorial; hydrogen bond N12-H···O22 1.97 Å | 0.081
- 5: H23-O1-C2-C3 -67°; O1-C2-C3-C4 -63°; C2-C3-C4-C5 -46°; C3-C4-C5-C6 -175°; C4-C5-C6-C7 -97°; C3 on C4 axial; C5 on C4 equatorial; C19 on C18 equatorial; C20 on C21 equatorial; hydrogen bond N12-H···O22 1.97 Å | 0.094

OCCC1(Cc2ccncn2)CCCCCC1:

- 1: H18-O1-C2-C3 -37°; O1-C2-C3-C4 -61°; C2-C3-C4-C5 67°; C3-C4-C5-C6 57°; C4-C5-C6-C7 96°; hydrogen bond O1-H···N11 2.00 Å | 0.000
- 2: H18-O1-C2-C3 67°; O1-C2-C3-C4 -174°; C2-C3-C4-C5 66°; C3-C4-C5-C6 57°; C4-C5-C6-C7 94° | 0.201
- 3: H18-O1-C2-C3 -177°; O1-C2-C3-C4 -88°; C2-C3-C4-C5 -63°; C3-C4-C5-C6 -50°; C4-C5-C6-C7 97° | 0.223
- 4: H18-O1-C2-C3 59°; O1-C2-C3-C4 -179°; C2-C3-C4-C5 -169°; C3-C4-C5-C6 -168°; C4-C5-C6-C7 -92° | 0.242
- 5: H18-O1-C2-C3 -73°; O1-C2-C3-C4 81°; C2-C3-C4-C5 -170°; C3-C4-C5-C6 -167°; C4-C5-C6-C7 97° | 0.258

OCC[C@@]1(Cc2cnnnc2S)CCC[C@@H]2CSCC[C@@H]21:

- 1: H22-O1-C2-C3 -69°; O1-C2-C3-C4 -54°; C2-C3-C4-C5 87°; C3-C4-C5-C6 58°; C4-C5-C6-C7 77°; C3 on C4 axial; C5 on C4 equatorial; C17 on C16 equatorial; C20 on C21 axial; C15 on C16 axial; C4 on C21 equatorial | 0.000
- 2: H22-O1-C2-C3 174°; O1-C2-C3-C4 83°; C2-C3-C4-C5 63°; C3-C4-C5-C6 129°; C4-C5-C6-C7 95°; C3 on C4 axial; C5 on C4 equatorial; C17 on C16 equatorial; C20 on C21 axial; C15 on C16 axial; C4 on C21 equatorial | 0.101
- 3: H22-O1-C2-C3 175°; O1-C2-C3-C4 80°; C2-C3-C4-C5 64°; C3-C4-C5-C6 163°; C4-C5-C6-C7 -68°; C3 on C4 axial; C5 on C4 equatorial; C17 on C16 equatorial; C20 on C21 axial; C15 on C16 axial; C4 on C21 equatorial | 0.113
- 4: H22-O1-C2-C3 -81°; O1-C2-C3-C4 -59°; C2-C3-C4-C5 95°; C3-C4-C5-C6 -41°; C4-C5-C6-C7 93°; C3 on C4 axial; C5 on C4 equatorial; C17 on C16 equatorial; C20 on C21 axial; C15 on C16 axial; C4 on C21 equatorial | 0.167
- 5: H22-O1-C2-C3 -172°; O1-C2-C3-C4 -158°; C2-C3-C4-C5 60°; C3-C4-C5-C6 58°; C4-C5-C6-C7 -79° | 0.216

OCC[C@@]1(Cc2cnnnc2S)CCC[C@H]2CSCC[C@H]21:

- 1: H22-O1-C2-C3 175°; O1-C2-C3-C4 170°; C2-C3-C4-C5 -78°; C3-C4-C5-C6 167°; C4-C5-C6-C7 -84° | 0.000
- 2: H22-O1-C2-C3 -178°; O1-C2-C3-C4 -64°; C2-C3-C4-C5 74°; C3-C4-C5-C6 58°; C4-C5-C6-C7 -87° | 0.018
- 3: H22-O1-C2-C3 -73°; O1-C2-C3-C4 -74°; C2-C3-C4-C5 -59°; C3-C4-C5-C6 -64°; C4-C5-C6-C7 80° | 0.027
- 4: H22-O1-C2-C3 -172°; O1-C2-C3-C4 -168°; C2-C3-C4-C5 -77°; C3-C4-C5-C6 55°; C4-C5-C6-C7 81° | 0.030
- 5: H22-O1-C2-C3 -175°; O1-C2-C3-C4 -61°; C2-C3-C4-C5 75°; C3-C4-C5-C6 80°; C4-C5-C6-C7 88° | 0.106

OCC[C@@]1(Cl)NC[C@@H](OC(F)(F)F)c2[nH]cnc21:

- 1: H19-O1-C2-C3 -55°; O1-C2-C3-C4 69°; C2-C3-C4-Cl5 178°; C7-C8-O9-C10 -141°; C8-O9-C10-F11 64°; hydrogen bond O1-H···N6 2.12 Å | 0.000
- 2: H19-O1-C2-C3 -67°; O1-C2-C3-C4 83°; C2-C3-C4-Cl5 57°; C7-C8-O9-C10 -106°; C8-O9-C10-F11 -63°; hydrogen bond O1-H···N17 1.90 Å | 0.042
- 3: H19-O1-C2-C3 -67°; O1-C2-C3-C4 82°; C2-C3-C4-Cl5 57°; C7-C8-O9-C10 174°; C8-O9-C10-F11 39°; hydrogen bond O1-H···N17 1.91 Å | 0.050
- 4: H19-O1-C2-C3 -65°; O1-C2-C3-C4 -62°; C2-C3-C4-Cl5 -61°; C7-C8-O9-C10 -104°; C8-O9-C10-F11 -63°; hydrogen bond N6-H···O1 2.13 Å | 0.076
- 5: H19-O1-C2-C3 -67°; O1-C2-C3-C4 82°; C2-C3-C4-Cl5 57°; C7-C8-O9-C10 -143°; C8-O9-C10-F11 -175°; hydrogen bond O1-H···N17 1.90 Å | 0.126

OCC[C@@]1(Cl)NC[C@H](OC(F)(F)F)c2[nH]cnc21:

- 1: H19-O1-C2-C3 48°; O1-C2-C3-C4 -96°; C2-C3-C4-Cl5 166°; C7-C8-O9-C10 141°; C8-O9-C10-F11 -62°; hydrogen bond O1-H···N17 2.02 Å | 0.000
- 2: H19-O1-C2-C3 174°; O1-C2-C3-C4 -60°; C2-C3-C4-Cl5 -55°; C7-C8-O9-C10 104°; C8-O9-C10-F11 66°; hydrogen bond N6-H···O1 2.09 Å | 0.004
- 3: H19-O1-C2-C3 65°; O1-C2-C3-C4 -178°; C2-C3-C4-Cl5 178°; C7-C8-O9-C10 103°; C8-O9-C10-F11 -55° | 0.084
- 4: H19-O1-C2-C3 -69°; O1-C2-C3-C4 82°; C2-C3-C4-Cl5 59°; C7-C8-O9-C10 -44°; C8-O9-C10-F11 75°; hydrogen bond O1-H···N17 1.91 Å | 0.092
- 5: H19-O1-C2-C3 -68°; O1-C2-C3-C4 82°; C2-C3-C4-Cl5 58°; C7-C8-O9-C10 141°; C8-O9-C10-F11 178°; hydrogen bond O1-H···N17 1.90 Å | 0.107